## Heats of reaction (computed, isolated molecules, 298.15 K, from a machine-learned potential, ±0.6 kcal/mol)

reaction                                                                                       type                                             heat of reaction (kcal/mol)
Cc1ncccc1F + nitric acid (O[N+](=O)[O-]) ⇌ Cc1nccc([N+](=O)[O-])c1F + water (O)                nitration of the aromatic ring with nitric acid  -21.6
Cc1ncccc1S + chlorine (ClCl) ⇌ Cc1nccc(Cl)c1S + hydrogen chloride (Cl)                         chlorination of the aromatic ring                -30.0
3-chloropyridine (Clc1cccnc1) + chlorine (ClCl) ⇌ Clc1cncc(Cl)c1 + hydrogen chloride (Cl)      chlorination of the aromatic ring                -27.8
2-fluoromethylpyridine (FCc1ccccn1) + chlorine (ClCl) ⇌ FCc1ncccc1Cl + hydrogen chloride (Cl)  chlorination of the aromatic ring                -26.2
3-cyanomethylpyridine (N#CCc1cccnc1) + water (O) ⇌ NC(=O)Cc1cccnc1                             addition of water to the C≡N bond                -18.6